Computed positions (Å) and forces (eV/Å, ±0.009), distorted molecules. Atoms in the order of the SMILES, hydrogens last

# C=C[C@@H](N)N/C=C\CC#N

Energy above the relaxed shape: 5.601 eV

atom x y z Fx Fy Fz
C1 -1.813 2.795 0.078 5.883 -14.188 10.474
C2 -1.675 1.395 -0.347 -0.058 7.744 2.674
C3 -1.222 0.287 0.478 -2.876 -1.809 3.057
N4 -2.339 -0.693 0.586 2.865 -2.137 -3.354
N5 -0.182 -0.478 -0.119 -2.443 4.267 -0.844
C6 0.836 0.333 -0.225 10.973 -1.063 -3.161
C7 2.297 -0.283 -0.496 -9.524 4.282 1.788
C8 2.533 -1.644 -0.512 -1.358 -2.829 2.546
C9 2.076 -2.213 0.824 0.935 -2.034 3.060
N10 1.845 -2.681 1.906 0.467 1.770 -3.888
H11 -1.581 3.055 1.309 -0.583 -0.826 -3.713
H12 -2.129 3.482 -0.374 -4.668 9.738 -7.212
H13 -1.892 1.389 -1.353 -0.328 -1.327 -2.244
H14 -1.027 0.558 1.641 -0.094 -0.070 -2.738
H15 -3.069 -0.284 0.997 -3.582 1.986 2.255
H16 -2.679 -0.922 -0.388 0.662 0.266 1.354
H17 -0.125 -1.340 0.245 0.657 -3.718 1.558
H18 0.815 1.438 -0.432 -0.680 -1.509 0.600
H19 2.986 0.349 -0.801 3.039 3.078 -1.080
H20 2.014 -2.219 -1.202 -1.779 -0.865 -1.665
H21 3.492 -1.835 -0.843 2.491 -0.753 0.532

# CC#C[C@@H]1CC[C@H](N)C1

Energy above the relaxed shape: 0.865 eV

atom x y z Fx Fy Fz
C1 3.948 -1.416 0.510 -1.118 -6.237 1.196
C2 2.678 -0.926 0.192 -1.244 1.679 -0.573
C3 1.662 -0.347 -0.108 -0.131 0.010 -0.024
C4 0.422 0.344 -0.448 -0.073 -0.128 0.027
C5 -0.046 1.360 0.624 0.002 -0.012 0.001
C6 -1.588 1.352 0.554 0.009 0.015 -0.018
C7 -1.952 0.407 -0.596 -0.007 0.018 0.009
N8 -3.234 -0.248 -0.368 -0.029 -0.010 -0.014
C9 -0.791 -0.576 -0.615 -0.014 0.004 -0.004
H10 3.710 -2.678 0.747 0.659 3.019 -0.550
H11 4.637 -1.564 -0.256 1.166 0.546 -1.317
H12 4.354 -1.193 1.443 0.727 1.104 1.253
H13 0.572 0.877 -1.390 0.026 -0.003 -0.009
H14 0.297 1.033 1.603 0.004 -0.001 0.009
H15 0.383 2.343 0.443 0.002 0.006 -0.001
H16 -2.013 0.940 1.469 -0.001 -0.001 0.009
H17 -2.007 2.349 0.414 0.004 -0.016 -0.002
H18 -1.930 0.973 -1.538 0.002 0.005 -0.002
H19 -3.971 0.443 -0.293 0.010 -0.008 -0.002
H20 -3.474 -0.836 -1.157 0.004 0.007 0.016
H21 -0.741 -1.182 -1.519 0.001 0.002 -0.003
H22 -0.877 -1.242 0.247 0.003 0.002 -0.004

# C=CC/C=C\OCC(=C)OC(C)=O

Energy above the relaxed shape: 6.237 eV

atom x y z Fx Fy Fz
C1 0.200 -0.102 2.928 12.992 10.102 3.323
C2 -0.881 -0.573 2.702 -9.578 -5.174 0.238
C3 -1.016 -1.668 1.680 -8.031 2.187 2.170
C4 0.094 -2.081 1.061 9.064 -1.945 -6.404
C5 0.465 -1.753 -0.304 2.192 -2.609 3.767
O6 -0.389 -1.196 -1.081 -2.826 2.223 -3.123
C7 0.079 -0.535 -2.397 0.470 -6.799 1.254
C8 1.004 0.422 -2.004 1.878 4.235 -0.702
C9 2.185 0.733 -2.564 -4.478 -11.750 -4.844
O10 0.645 1.266 -1.007 -1.187 1.899 2.737
C11 -0.626 1.883 -0.950 1.190 -3.998 -9.551
C12 -0.982 2.545 0.141 -2.267 3.015 8.657
O13 -1.304 1.817 -1.978 0.609 0.052 1.475
H14 1.225 0.053 2.310 -2.731 -1.694 0.895
H15 0.443 0.866 3.749 -1.392 -2.945 -1.744
H16 -1.800 -0.457 3.422 1.797 0.033 -1.544
H17 -1.846 -1.213 1.032 1.314 -0.763 -0.140
H18 -1.644 -2.462 2.147 0.697 0.090 0.034
H19 1.029 -2.578 1.584 -2.330 0.952 -0.718
H20 1.471 -2.071 -0.835 -1.816 0.491 1.546
H21 0.773 -1.394 -2.779 -1.540 1.315 -0.314
H22 -0.816 -0.387 -2.984 0.185 0.461 0.176
H23 2.668 -0.025 -3.385 -1.366 2.055 2.171
H24 2.636 1.483 -2.350 5.486 8.888 2.729
H25 -0.199 3.205 0.528 -0.020 0.103 -0.352
H26 -1.994 3.114 0.180 1.924 -1.278 -0.694
H27 -0.989 1.788 1.010 -0.236 0.849 -1.042

# C=C[C@@H](C=O)S/C=C\[Si](C)(C)C

Energy above the relaxed shape: 2.505 eV

atom x y z Fx Fy Fz
C1 -0.156 3.024 2.385 0.038 0.012 0.016
C2 -0.961 2.051 1.964 0.003 0.073 -0.065
C3 -1.010 0.708 2.606 -1.036 0.229 -0.126
C4 -2.397 0.227 2.962 -5.894 2.997 -2.989
O5 -3.712 0.823 2.348 7.725 -3.538 3.513
S6 -0.310 -0.620 1.552 -0.082 -0.101 -0.032
C7 -1.370 -0.508 0.151 -0.061 0.003 -0.067
C8 -0.932 -0.699 -1.101 0.051 0.005 0.002
Si9 0.838 -0.922 -1.681 -0.008 -0.020 -0.043
C10 1.640 -2.397 -0.862 0.021 0.029 0.018
C11 1.804 0.633 -1.316 -0.025 0.012 0.014
C12 0.761 -1.210 -3.524 -0.027 0.016 0.011
H13 -0.139 3.987 1.896 -0.003 -0.035 0.008
H14 0.507 2.882 3.229 -0.007 0.007 0.009
H15 -1.624 2.205 1.123 -0.017 -0.032 0.026
H16 -0.383 0.670 3.499 -0.066 -0.022 0.052
H17 -2.422 -0.629 3.656 -0.659 0.396 -0.412
H18 -2.417 -0.333 0.378 0.006 0.007 0.054
H19 -1.714 -0.690 -1.859 0.009 0.004 0.024
H20 1.758 -2.249 0.212 0.002 -0.005 -0.005
H21 1.049 -3.300 -1.014 -0.015 -0.025 -0.006
H22 2.632 -2.569 -1.286 -0.009 0.003 0.008
H23 1.382 1.485 -1.851 0.008 -0.012 0.012
H24 1.788 0.862 -0.250 0.005 0.003 -0.015
H25 2.844 0.521 -1.626 0.015 0.002 -0.001
H26 0.281 -0.373 -4.034 0.006 -0.004 0.005
H27 1.761 -1.326 -3.943 0.022 -0.002 -0.011
H28 0.195 -2.112 -3.758 0.000 -0.004 0.000

# C=CCCC(=O)C(=O)CC(C)=O

Energy above the relaxed shape: 2.038 eV

atom x y z Fx Fy Fz
C1 0.707 -1.710 -4.165 2.341 1.904 1.704
C2 0.179 -2.139 -3.025 -1.041 -0.296 -1.760
C3 0.591 -1.654 -1.699 -3.873 -4.655 0.528
C4 -0.548 -1.044 -0.967 -2.806 0.298 0.304
C5 -0.291 -0.698 0.436 4.268 0.500 4.536
O6 0.834 -0.904 1.043 -3.919 0.515 -2.389
C7 -1.428 0.084 1.331 8.178 -0.139 -0.726
O8 -2.482 -0.049 0.934 -7.141 -0.197 -1.186
C9 -0.854 0.972 2.437 0.406 -2.354 -0.244
C10 0.054 2.083 1.909 -2.943 -1.692 -2.483
C11 0.685 2.817 2.938 5.254 3.362 0.543
O12 0.045 2.298 0.697 0.650 0.105 1.538
H13 0.428 -1.978 -5.118 -0.770 -0.851 -1.767
H14 1.573 -0.987 -4.121 -1.044 -0.726 -0.059
H15 -0.650 -2.866 -3.161 0.489 0.498 0.707
H16 1.429 -1.144 -1.728 3.819 2.957 -0.105
H17 0.810 -2.581 -1.176 0.422 -0.128 0.508
H18 -0.809 -0.089 -1.439 -0.299 -0.022 -0.010
H19 -1.575 -1.648 -0.934 2.200 0.979 -0.449
H20 -1.712 1.284 2.972 -0.708 1.021 0.708
H21 -0.313 0.264 3.112 -0.082 0.705 -0.419
H22 1.494 2.251 3.463 -0.475 -0.100 -0.763
H23 0.158 3.161 3.770 -1.821 0.228 0.953
H24 1.244 3.782 2.559 -1.104 -1.912 0.332

# CC(=O)N/C=C/[C@@H]1C[C@H]1B(O)O

Energy above the relaxed shape: 5.908 eV

atom x y z Fx Fy Fz
C1 -3.804 -0.843 -1.155 -5.090 -0.845 6.977
C2 -3.178 -2.018 -0.827 5.475 -7.576 2.423
O3 -3.684 -3.131 -0.719 -0.899 1.041 -0.498
N4 -1.735 -2.069 -0.452 -3.372 6.646 -2.045
C5 -1.027 -0.812 -0.625 4.983 -0.929 2.475
C6 0.425 -0.785 -0.265 -7.952 -1.367 -2.318
C7 1.248 0.311 -0.199 -4.318 4.922 -1.335
C8 2.593 0.435 -0.587 0.675 -7.866 1.809
C9 2.198 0.493 0.889 -1.633 13.917 -7.574
B10 2.324 1.977 1.479 0.153 -3.154 0.333
O11 2.578 2.104 2.784 -1.728 6.659 -3.020
O12 2.200 3.028 0.686 0.653 5.385 0.709
H13 -4.851 -1.071 -1.232 -0.468 -0.098 -0.182
H14 -3.534 -0.394 -1.905 3.207 4.549 -8.001
H15 -3.727 -0.172 -0.316 0.098 0.459 0.373
H16 -1.264 -2.903 -0.332 0.679 -1.884 0.122
H17 -1.600 0.137 -0.716 0.432 -1.087 -0.076
H18 0.766 -1.730 -0.154 1.431 -2.955 0.581
H19 0.535 1.186 -0.485 1.677 -0.778 0.785
H20 2.967 1.148 -1.085 2.281 5.780 -3.139
H21 3.037 -0.539 -0.978 -0.441 1.122 0.908
H22 2.386 -0.204 1.361 3.194 -11.950 8.254
H23 2.836 1.493 3.327 1.953 -5.583 4.174
H24 2.421 4.008 1.155 -0.990 -4.409 -1.735